**Conformers of C[S@@](=O)[C@H]1C=C1C(F)(F)F, computed (gas phase, atoms numbered as in the SMILES, hydrogens last, ±0.4 kJ/mol)**

conformer: shape, ΔE (kJ/mol)
1: C1-S2-C4-C5 -140°; C5-C6-C7-F8 127°, 0.00
2: C1-S2-C4-C5 89°; C5-C6-C7-F8 -118°, 9.83